Conformers of O=C(/C=C/CBr)CF (computed, gas phase, atoms numbered as in the SMILES, hydrogens last, ±0.4 kJ/mol)

{"conformer": "1", "shape": "O1-C2-C3-C4 -2°; C3-C4-C5-Br6 114°; O1-C2-C7-F8 -177°", "delta_e_kj_per_mol": 0.0}
{"conformer": "2", "shape": "O1-C2-C3-C4 0°; C3-C4-C5-Br6 0°; O1-C2-C7-F8 179°", "delta_e_kj_per_mol": 2.5}
{"conformer": "3", "shape": "O1-C2-C3-C4 -169°; C3-C4-C5-Br6 -116°; O1-C2-C7-F8 -145°", "delta_e_kj_per_mol": 4.4}
{"conformer": "4", "shape": "O1-C2-C3-C4 4°; C3-C4-C5-Br6 -114°; O1-C2-C7-F8 0°", "delta_e_kj_per_mol": 7.6}
{"conformer": "5", "shape": "O1-C2-C3-C4 1°; C3-C4-C5-Br6 0°; O1-C2-C7-F8 0°", "delta_e_kj_per_mol": 7.9}